# Conformers (computed, isolated molecules, atoms numbered as in the SMILES, hydrogens last, machine-learned potential, ±0.1 kcal/mol)

## CC(C)(N)CCl

conformer: shape | relative energy (kcal/mol)
- 1: C1-C2-N4-H13 59°; C1-C2-C5-Cl6 -177° | 0.00
- 2: C1-C2-N4-H13 180°; C1-C2-C5-Cl6 62° | 0.52
- 3: C1-C2-N4-H13 168°; C1-C2-C5-Cl6 -65° | 0.92
- 4: C1-C2-N4-H13 -64°; C1-C2-C5-Cl6 176° | 2.68

16
CC(C)(N)CCl conformer 1, 0.00 kcal/mol
C -1.1002 -0.2791 1.0350
C -0.1132 0.0537 -0.0783
C 0.1090 -1.1636 -0.9634
N -0.6974 1.1110 -0.8968
C 1.1938 0.4723 0.6028
Cl 2.4487 0.9870 -0.5632
H -2.0436 -0.6006 0.5986
H -1.2928 0.5955 1.6588
H -0.7180 -1.0754 1.6732
H 0.5274 -1.9896 -0.3881
H -0.8400 -1.4764 -1.3933
H 0.7970 -0.9324 -1.7753
H -0.8799 1.9323 -0.3321
H -0.0378 1.3923 -1.6128
H 1.0253 1.3215 1.2613
H 1.6218 -0.3484 1.1737

16
CC(C)(N)CCl conformer 2, 0.52 kcal/mol
C 0.6273 -1.1238 0.8030
C -0.1358 -0.0293 0.0747
C -0.6474 -0.5248 -1.2683
N -1.2969 0.3281 0.8929
C 0.7363 1.2169 -0.1010
Cl 2.2106 0.9477 -1.0827
H -0.0235 -1.9826 0.9536
H 0.9636 -0.7720 1.7802
H 1.5020 -1.4318 0.2342
H 0.1776 -0.8113 -1.9167
H -1.2978 -1.3834 -1.1149
H -1.2212 0.2555 -1.7720
H -1.8388 1.0610 0.4513
H -1.0070 0.6694 1.8014
H 1.0762 1.5782 0.8673
H 0.1749 2.0021 -0.6031

16
CC(C)(N)CCl conformer 3, 0.92 kcal/mol
C 0.5299 1.1314 0.8367
C -0.1368 0.0256 0.0346
C 0.3434 0.0469 -1.4134
N -1.5902 0.2021 0.1503
C 0.1136 -1.3347 0.6822
Cl 1.8340 -1.8179 0.6797
H 0.3010 2.1022 0.3947
H 0.1670 1.1253 1.8638
H 1.6106 1.0071 0.8424
H 1.4188 -0.1079 -1.4817
H -0.1505 -0.7361 -1.9917
H 0.1021 1.0089 -1.8660
H -2.0683 -0.3822 -0.5255
H -1.8362 1.1588 -0.0717
H -0.4251 -2.1149 0.1486
H -0.2131 -1.3147 1.7170

16
CC(C)(N)CCl conformer 4, 2.68 kcal/mol
C -0.4863 -0.6879 -1.2039
C 0.0916 -0.0635 0.0709
C -0.9873 0.0198 1.1393
N 1.2108 -0.8294 0.6147
C 0.5966 1.3220 -0.3187
Cl 1.2278 2.2800 1.0440
H -0.8452 -1.6946 -0.9890
H 0.2767 -0.7588 -1.9808
H -1.3220 -0.1060 -1.5953
H -1.8358 0.6065 0.7879
H -1.3467 -0.9814 1.3808
H -0.5928 0.4744 2.0442
H 0.8917 -1.7463 0.9013
H 1.9197 -0.9745 -0.0947
H 1.4089 1.2366 -1.0381
H -0.2077 1.9031 -0.7625

## C=C[C@H]1[C@H](B(O)O)C[C@]1(CO)C(=O)Oc1nnno1

- 1: C1-C2-C3-C4 135°; C3-C4-B5-O6 -36°; C4-B5-O6-H25 -178°; C4-B5-O7-H26 -3°; C8-C9-C10-O11 43° | 0.00
- 2: C1-C2-C3-C4 131°; C3-C4-B5-O6 -45°; C4-B5-O6-H25 -180°; C4-B5-O7-H26 179°; C8-C9-C10-O11 -67°; hydrogen bond O11-H···O13 2.26 Å | 0.21
- 3: C1-C2-C3-C4 139°; C3-C4-B5-O6 -161°; C4-B5-O6-H25 178°; C4-B5-O7-H26 -178°; C8-C9-C10-O11 -74° | 1.66
- 4: C1-C2-C3-C4 124°; C3-C4-B5-O6 110°; C4-B5-O6-H25 -177°; C4-B5-O7-H26 178°; C8-C9-C10-O11 176° | 2.23
- 5: C1-C2-C3-C4 8°; C3-C4-B5-O6 -69°; C4-B5-O6-H25 177°; C4-B5-O7-H26 -177°; C8-C9-C10-O11 42° | 4.11

## C=C[C@H]1[C@H](B(O)O)C[C@@]1(CO)C(=O)Oc1nnno1

- 1: C1-C2-C3-C4 130°; C3-C4-B5-O6 -124°; C4-B5-O6-H25 179°; C4-B5-O7-H26 0°; C8-C9-C10-O11 -159°; hydrogen bond O11-H···O13 2.20 Å | 0.00
- 2: C1-C2-C3-C4 4°; C3-C4-B5-O6 -53°; C4-B5-O6-H25 0°; C4-B5-O7-H26 -180°; C8-C9-C10-O11 -47°; hydrogen bond O6-H···O11 1.94 Å | 0.30
- 3: C1-C2-C3-C4 2°; C3-C4-B5-O6 137°; C4-B5-O6-H25 179°; C4-B5-O7-H26 -179°; C8-C9-C10-O11 74° | 3.55
- 4: C1-C2-C3-C4 127°; C3-C4-B5-O6 44°; C4-B5-O6-H25 0°; C4-B5-O7-H26 -1°; C8-C9-C10-O11 -150° | 3.90
- 5: C1-C2-C3-C4 124°; C3-C4-B5-O6 -131°; C4-B5-O6-H25 -1°; C4-B5-O7-H26 1°; C8-C9-C10-O11 64° | 4.01

## C=C[C@H]1[C@@H](B(O)O)C[C@]1(CO)C(=O)Oc1nnno1

- 1: C1-C2-C3-C4 125°; C3-C4-B5-O6 -63°; C4-B5-O6-H25 4°; C4-B5-O7-H26 178°; C8-C9-C10-O11 -73° | 0.00
- 2: C1-C2-C3-C4 133°; C3-C4-B5-O6 164°; C4-B5-O6-H25 1°; C4-B5-O7-H26 4°; C8-C9-C10-O11 -77° | 2.87
- 3: C1-C2-C3-C4 132°; C3-C4-B5-O6 -99°; C4-B5-O6-H25 177°; C4-B5-O7-H26 179°; C8-C9-C10-O11 -75° | 2.99
- 4: C1-C2-C3-C4 111°; C3-C4-B5-O6 -53°; C4-B5-O6-H25 6°; C4-B5-O7-H26 177°; C8-C9-C10-O11 -74° | 3.03
- 5: C1-C2-C3-C4 134°; C3-C4-B5-O6 86°; C4-B5-O6-H25 179°; C4-B5-O7-H26 178°; C8-C9-C10-O11 -75° | 4.24

## C=C[C@H]1[C@@H](B(O)O)C[C@@]1(CO)C(=O)Oc1nnno1

- 1: C1-C2-C3-C4 129°; C3-C4-B5-O6 -16°; C4-B5-O6-H25 6°; C4-B5-O7-H26 180°; C8-C9-C10-O11 77° | 0.00
- 2: C1-C2-C3-C4 119°; C3-C4-B5-O6 -45°; C4-B5-O6-H25 5°; C4-B5-O7-H26 -6°; C8-C9-C10-O11 69° | 1.94
- 3: C1-C2-C3-C4 139°; C3-C4-B5-O6 -39°; C4-B5-O6-H25 173°; C4-B5-O7-H26 178°; C8-C9-C10-O11 -46° | 3.11
- 4: C1-C2-C3-C4 128°; C3-C4-B5-O6 -87°; C4-B5-O6-H25 -1°; C4-B5-O7-H26 -178°; C8-C9-C10-O11 -48° | 4.06
- 5: C1-C2-C3-C4 -23°; C3-C4-B5-O6 118°; C4-B5-O6-H25 177°; C4-B5-O7-H26 179°; C8-C9-C10-O11 73° | 5.11

## CC(C)[C@H]1C[C@H]1/C=C\c1cccs1

- 1: C1-C2-C4-C5 82°; C5-C6-C7-C8 178°; C7-C8-C9-C10 174° | 0.00
- 2: C1-C2-C4-C5 -153°; C5-C6-C7-C8 -178°; C7-C8-C9-C10 -22° | 0.61
- 3: C1-C2-C4-C5 -159°; C5-C6-C7-C8 -60°; C7-C8-C9-C10 -19° | 2.45
- 4: C1-C2-C4-C5 -148°; C5-C6-C7-C8 -179°; C7-C8-C9-C10 -18° | 3.46
- 5: C1-C2-C4-C5 117°; C5-C6-C7-C8 168°; C7-C8-C9-C10 -16° | 3.82